Bonds broken and formed (computed, gas phase, 298.15 K, bond dissociation enthalpies in kcal/mol, ±0.5 kcal/mol)

NCc1cccc(C=CCCl)c1 + chloromethane, CCl -> methane, C + NCc1cccc(C=CC(Cl)Cl)c1
Broken: H-C in NCc1cccc(C=CCCl)c1 80.1, C-Cl in chloromethane, CCl 83.6
Formed: H-C in methane, C 104.7, C-Cl in NCc1cccc(C=CC(Cl)Cl)c1 61.8
ΔH = 163.7 - 166.5 = -2.8 kcal/mol

C=CC(=O)COC + methane, C -> COCC(C)=O + ethylene, C=C
Broken: C-C in C=CC(=O)COC 94.6, C-H in methane, C 104.7
Formed: C-C in COCC(C)=O 84.7, C-H in ethylene, C=C 110.5
ΔH = 199.3 - 195.2 = 4.1 kcal/mol